# Conformers of CC(=O)ON[C@H](S)C(=O)O (computed, isolated molecules, atoms numbered as in the SMILES, hydrogens last, machine-learned potential, ±0.1 kcal/mol)

conformer,shape,ΔE (kcal/mol)
1,C1-C2-O4-N5 175°; C2-O4-N5-C6 -106°; O4-N5-C6-S7 55°; N5-C6-S7-H16 -134°; N5-C6-C8-O9 153°; hydrogen bond N5-H···O3 1.99 Å,0.00
2,C1-C2-O4-N5 -179°; C2-O4-N5-C6 90°; O4-N5-C6-S7 -173°; N5-C6-S7-H16 -65°; N5-C6-C8-O9 45°,0.31
3,C1-C2-O4-N5 -176°; C2-O4-N5-C6 -133°; O4-N5-C6-S7 172°; N5-C6-S7-H16 73°; N5-C6-C8-O9 -133°; hydrogen bond N5-H···O3 2.04 Å,1.17
4,C1-C2-O4-N5 -177°; C2-O4-N5-C6 107°; O4-N5-C6-S7 -62°; N5-C6-S7-H16 159°; N5-C6-C8-O9 -144°; hydrogen bond N5-H···O3 2.02 Å,1.18
5,C1-C2-O4-N5 -178°; C2-O4-N5-C6 -119°; O4-N5-C6-S7 49°; N5-C6-S7-H16 -73°; N5-C6-C8-O9 -118°; hydrogen bond N5-H···O3 1.97 Å,1.56